## Conformers (computed, isolated molecules, atoms numbered as in the SMILES, hydrogens last, machine-learned potential, ±0.004 eV)

### c1nnc(CCC[C@@H]2CCC[C@@H]3CCNCC[C@@H]23)[nH]1

conformer: shape, ΔE (eV)
1: N3-C4-C5-C6 118°; C4-C5-C6-C7 -48°; C5-C6-C7-C8 -55°; C6-C7-C8-C9 -71°, 0.000
2: N3-C4-C5-C6 -91°; C4-C5-C6-C7 -59°; C5-C6-C7-C8 -58°; C6-C7-C8-C9 -59°, 0.074
3: N3-C4-C5-C6 119°; C4-C5-C6-C7 -61°; C5-C6-C7-C8 -179°; C6-C7-C8-C9 -165°, 0.076
4: N3-C4-C5-C6 -23°; C4-C5-C6-C7 180°; C5-C6-C7-C8 -176°; C6-C7-C8-C9 -58°, 0.100

### c1nnc(CCC[C@@H]2CCC[C@H]3CCNCC[C@@H]23)[nH]1

1: N3-C4-C5-C6 -111°; C4-C5-C6-C7 55°; C5-C6-C7-C8 54°; C6-C7-C8-C9 -180°; C7 on C8 axial; C13 on C12 equatorial; C17 on C18 axial, 0.000
2: N3-C4-C5-C6 125°; C4-C5-C6-C7 -58°; C5-C6-C7-C8 -63°; C6-C7-C8-C9 -144°; C7 on C8 axial; C13 on C12 equatorial; C17 on C18 axial, 0.006
3: N3-C4-C5-C6 -122°; C4-C5-C6-C7 61°; C5-C6-C7-C8 -174°; C6-C7-C8-C9 -173°; C7 on C8 axial; C13 on C12 equatorial; C17 on C18 axial, 0.016
4: N3-C4-C5-C6 -99°; C4-C5-C6-C7 180°; C5-C6-C7-C8 -170°; C6-C7-C8-C9 -57°; C7 on C8 axial; C13 on C12 equatorial; C17 on C18 axial, 0.039
5: N3-C4-C5-C6 -5°; C4-C5-C6-C7 -179°; C5-C6-C7-C8 -174°; C6-C7-C8-C9 -60°; C7 on C8 axial; C13 on C12 equatorial; C17 on C18 axial, 0.040

### c1nnc(CCC[C@@H]2CCC[C@H]3CCNCC[C@H]23)[nH]1

1: N3-C4-C5-C6 119°; C4-C5-C6-C7 -74°; C5-C6-C7-C8 68°; C6-C7-C8-C9 177°, 0.000
2: N3-C4-C5-C6 -31°; C4-C5-C6-C7 -57°; C5-C6-C7-C8 -52°; C6-C7-C8-C9 -56°; C7 on C8 axial; C13 on C12 equatorial; C17 on C18 equatorial, 0.031
3: N3-C4-C5-C6 20°; C4-C5-C6-C7 69°; C5-C6-C7-C8 -179°; C6-C7-C8-C9 -71°, 0.054
4: N3-C4-C5-C6 114°; C4-C5-C6-C7 -66°; C5-C6-C7-C8 175°; C6-C7-C8-C9 67°, 0.069
5: N3-C4-C5-C6 8°; C4-C5-C6-C7 -175°; C5-C6-C7-C8 -61°; C6-C7-C8-C9 -55°, 0.070